# Vibrations, computed (isolated molecules, harmonic)

## O=C(O)[C@H]1COCC[C@H]1/C(=C\c1ccccc1)NO, C14H17NO4

Frequencies (harmonic, cm-1): 25, 35, 51, 60, 95, 114, 117, 137, 196, 204, 224, 250, 272, 286, 309, 343, 400, 414, 421, 451, 470, 502, 516, 538, 587, 592, 627, 638, 676, 698, 714, 749, 762, 799, 834, 844, 864, 865, 874, 912, 940, 959, 971, 991, 1001, 1005, 1017, 1049, 1054, 1057, 1074, 1095, 1116, 1137, 1170, 1171, 1190, 1196, 1209, 1243, 1253, 1272, 1279, 1307, 1319, 1323, 1339, 1344, 1349, 1367, 1383, 1384, 1404, 1416, 1437, 1476, 1484, 1502, 1511, 1519, 1532, 1620, 1649, 1706, 1800, 2979, 2994, 3055, 3060, 3062, 3113, 3124, 3130, 3171, 3174, 3186, 3192, 3194, 3206, 3497, 3769, 3831
Zero-point energy: 187.0 kcal/mol
Entropy at 298.15 K (vibrations below 60 cm^-1 counted as 60): 554.8 J/(mol K)
Rotational constants (GHz): 0.486, 0.289, 0.250

## O=C(O)[C@H]1COCO[C@H]1CNC1(/C=N\c2ncsn2)CCCC1, C14H20N4O4S

Frequencies (harmonic, cm-1): 28, 34, 38, 47, 71, 78, 83, 104, 141, 152, 160, 176, 199, 207, 258, 281, 302, 309, 324, 376, 395, 422, 433, 448, 462, 496, 521, 543, 548, 568, 585, 608, 625, 664, 683, 694, 740, 751, 787, 817, 837, 844, 849, 859, 864, 873, 875, 887, 889, 925, 928, 943, 975, 986, 995, 1017, 1027, 1047, 1049, 1069, 1075, 1097, 1102, 1107, 1137, 1175, 1182, 1194, 1207, 1229, 1255, 1259, 1260, 1277, 1284, 1290, 1297, 1322, 1325, 1330, 1346, 1346, 1355, 1359, 1370, 1386, 1393, 1406, 1412, 1443, 1450, 1454, 1489, 1494, 1497, 1500, 1508, 1512, 1518, 1520, 1522, 1756, 1807, 2946, 2948, 2965, 2992, 3039, 3044, 3049, 3050, 3056, 3076, 3094, 3096, 3104, 3110, 3122, 3141, 3153, 3252, 3507, 3721
Zero-point energy: 221.0 kcal/mol
Entropy at 298.15 K (vibrations below 60 cm^-1 counted as 60): 618.6 J/(mol K)
Rotational constants (GHz): 0.347, 0.227, 0.179

## O=C(O)[C@H]1COCO[C@@H]1CNC1(/C=N\c2ncsn2)CCCC1, C14H20N4O4S

Frequencies (harmonic, cm-1): 16, 27, 47, 53, 63, 78, 86, 98, 107, 110, 140, 171, 180, 196, 238, 264, 272, 280, 308, 356, 368, 388, 402, 469, 470, 496, 516, 529, 535, 578, 597, 599, 644, 659, 680, 693, 695, 737, 749, 806, 806, 826, 844, 848, 863, 874, 875, 906, 924, 953, 954, 981, 985, 990, 997, 1028, 1034, 1054, 1065, 1076, 1092, 1095, 1122, 1140, 1156, 1161, 1170, 1204, 1222, 1236, 1248, 1249, 1263, 1270, 1275, 1282, 1303, 1323, 1324, 1331, 1339, 1345, 1353, 1353, 1367, 1380, 1387, 1396, 1416, 1428, 1441, 1443, 1484, 1488, 1498, 1502, 1507, 1508, 1521, 1522, 1538, 1717, 1800, 2961, 2990, 3017, 3034, 3038, 3047, 3067, 3076, 3084, 3089, 3091, 3095, 3099, 3115, 3121, 3130, 3155, 3231, 3523, 3761
Zero-point energy: 220.9 kcal/mol
Entropy at 298.15 K (vibrations below 60 cm^-1 counted as 60): 633.7 J/(mol K)
Rotational constants (GHz): 0.419, 0.147, 0.141